# Geometry, computed (isolated molecules, Å, at the energy minimum)

## Cc1ccc2ccc3cc(C#N)ccc3c2c1, C16H11N

28
Cc1ccc2ccc3cc(C#N)ccc3c2c1 C16H11N
C 1.134 -0.622 -1.179
C -2.797 -1.226 2.137
H -1.540 2.616 2.103
C -0.682 -0.311 0.526
C -2.426 0.103 2.183
C 2.482 1.243 -1.859
H -2.947 0.788 2.837
C -0.996 1.960 1.438
C -1.083 -1.663 0.505
H 3.989 -1.025 -2.627
H -0.575 -2.367 -0.137
C -3.878 -1.700 2.951
H 0.894 -1.673 -1.263
C 0.017 2.430 0.672
N -4.751 -2.091 3.604
H 3.285 1.642 -2.465
C -1.371 0.579 1.383
H -2.412 -3.157 1.258
C 1.788 2.066 -1.007
H 0.300 3.474 0.713
H 2.854 -0.654 -3.916
C 2.160 -0.126 -1.955
C 0.738 1.565 -0.211
C 2.931 -1.012 -2.890
C -2.115 -2.119 1.288
H 2.561 -2.034 -2.857
C 0.401 0.197 -0.295
H 2.039 3.116 -0.936

Rotational constants (GHz): 1.224, 0.269, 0.221

## Cc1ccc2cccc(NN)c2c1, C11H12N2

25
Cc1ccc2cccc(NN)c2c1 C11H12N2
C 0.137 0.043 -0.080
C -1.734 1.325 -0.968
C 1.924 1.729 -1.441
H -3.817 -1.963 0.359
H 3.480 0.513 -0.583
H -3.684 0.667 -0.426
H -0.469 -1.669 1.111
C 0.581 1.964 -1.545
C 1.551 -0.155 0.042
N 2.007 -1.220 0.824
C -2.161 -0.600 0.437
H 3.902 -1.635 0.460
H 1.422 -1.413 1.618
C -2.619 0.496 -0.333
C -0.807 -0.808 0.549
C -3.153 -1.512 1.097
H -2.094 2.153 -1.566
C -0.336 1.122 -0.867
C 2.414 0.671 -0.644
H -3.777 -0.963 1.803
H -2.653 -2.313 1.638
N 3.358 -1.256 1.223
H 2.629 2.358 -1.964
H 3.696 -0.314 1.402
H 0.202 2.779 -2.146

Rotational constants (GHz): 1.272, 0.655, 0.435

## Cc1ccc2ccccc2c1C(N)=O, C12H11NO

25
Cc1ccc2ccccc2c1C(N)=O C12H11NO
C 0.352 -1.835 1.351
H -1.414 1.271 -3.588
H -2.268 -1.054 -3.770
C -0.391 -2.212 0.264
H 2.708 0.003 2.400
C 0.538 0.410 0.509
C -1.699 -0.758 -2.900
H -0.881 2.503 0.901
H 1.625 -0.937 3.436
C -0.218 0.048 -0.643
C 1.051 1.812 0.668
H 0.576 -2.554 2.128
H -0.122 1.972 -1.635
C -1.436 -1.662 -1.906
C 1.669 -0.148 2.688
C 0.838 -0.514 1.490
C -0.688 -1.286 -0.762
O 2.235 2.088 0.635
C -1.217 0.566 -2.793
C -0.496 0.960 -1.696
H -1.790 -2.682 -1.980
H 1.327 0.779 3.146
H 0.367 3.708 0.992
H -0.757 -3.227 0.175
N 0.090 2.749 0.890

Rotational constants (GHz): 1.126, 0.632, 0.432

## Cc1ccc2cnc(S(C)(=O)=O)cc2c1, C11H11NO2S

26
Cc1ccc2cnc(S(C)(=O)=O)cc2c1 C11H11NO2S
C -1.155 -0.394 1.569
S 0.950 -3.439 0.433
C 0.189 1.367 -1.426
C 1.592 -3.666 2.058
C -1.354 2.824 -0.289
H 0.157 4.558 -1.917
C 0.584 -0.902 -0.482
C -0.221 3.649 -2.385
H 0.496 3.326 -3.135
H -1.153 3.905 -2.889
H -1.857 3.781 -0.241
H 0.881 1.160 -2.233
H 2.387 -2.947 2.229
C -1.596 1.877 0.669
H 0.779 -3.543 2.767
O 2.041 -3.405 -0.499
C -0.944 0.623 0.604
C 0.268 -1.798 0.500
O -0.124 -4.366 0.244
H -2.285 2.074 1.480
H 1.979 -4.683 2.080
H 1.292 -1.168 -1.254
N -0.581 -1.573 1.531
C -0.451 2.580 -1.358
H -1.830 -0.207 2.397
C -0.044 0.366 -0.454

Rotational constants (GHz): 1.475, 0.286, 0.253

## Cc1ccc2nc(C(C)(C)C)ccc2c1, C14H17N

32
Cc1ccc2nc(C(C)(C)C)ccc2c1 C14H17N
C -0.026 -1.229 0.057
H -1.400 -3.385 1.116
H -0.221 5.383 1.596
C 0.224 2.008 -1.468
C 0.187 3.335 -1.129
H -0.822 5.726 -0.027
C -0.039 5.217 0.536
C -0.167 2.794 1.183
H 0.909 5.689 0.276
H 1.115 -2.309 -2.223
H -0.631 -2.335 -2.411
H 1.141 -3.335 1.395
H 1.297 -4.401 -0.001
C -0.012 3.752 0.212
H -0.428 0.653 2.869
C 0.204 -2.800 -1.888
H -2.121 -2.925 -0.429
H -0.328 -1.709 2.157
C -0.131 1.415 0.864
H -0.319 3.086 2.215
N 0.112 -0.297 -0.858
H -1.221 -4.439 -0.285
C 0.066 1.012 -0.475
H 0.311 4.088 -1.896
H 0.248 -3.854 -2.164
C 0.037 -2.686 -0.377
C 1.232 -3.358 0.309
C -0.223 -0.914 1.433
H 0.375 1.686 -2.489
H 2.163 -2.860 0.035
C -1.255 -3.398 0.036
C -0.277 0.391 1.829

Rotational constants (GHz): 1.691, 0.322, 0.288

## Cc1ccc2nc(C[C@@H](O)C(C)(C)C)ccc2c1, C16H21NO

39
Cc1ccc2nc(C[C@@H](O)C(C)(C)C)ccc2c1 C16H21NO
N 0.103 -0.799 -0.258
C -1.372 1.351 0.884
C -2.106 2.417 1.711
C -2.470 1.885 3.096
H -4.043 1.935 0.863
H 2.629 0.634 1.418
C 2.239 -1.632 -1.076
H -1.811 4.462 2.326
O -2.266 0.274 0.661
H 4.044 -4.066 -3.744
C -0.083 0.834 1.526
C 2.250 -3.265 -2.874
H -0.945 -2.372 -2.032
H -0.918 4.031 0.867
C 0.136 -2.409 -2.024
H -1.582 1.706 3.705
H -1.108 1.814 -0.079
H -3.152 3.163 -0.037
C -1.238 3.668 1.846
H 0.293 -3.838 -3.588
C 0.739 -0.032 0.605
C 2.155 -0.013 0.694
H -3.027 0.954 3.013
H 2.706 -5.212 -3.650
H 3.978 -0.805 -0.091
H 2.685 -3.942 -4.864
H -3.913 3.583 1.502
C 0.827 -1.593 -1.097
H -3.089 2.613 3.623
C 2.965 -4.169 -3.835
C 0.831 -3.218 -2.882
H -0.351 0.248 2.409
H -0.350 3.494 2.454
C -3.385 2.794 0.964
C 2.929 -2.478 -1.979
H -1.747 -0.380 0.170
H 4.012 -2.494 -1.952
C 2.896 -0.805 -0.137
H 0.539 1.664 1.861

Rotational constants (GHz): 1.190, 0.180, 0.164